## Calculated geometry of OCC/C=C(\B(O)O)C1CC1, C7H13BO3 (isolated molecules, Å, at the energy minimum)

Rotational constants (GHz): 1.497, 0.775, 0.577

24
OCC/C=C(\B(O)O)C1CC1
C 0.375 -0.342 -2.923
C 0.108 -0.792 -0.479
H -2.202 2.639 1.105
B -0.974 1.436 0.235
C 0.638 0.091 1.768
H 1.252 -0.987 -3.008
H 0.774 -1.623 -0.259
C -0.097 -0.542 2.919
O 0.787 1.005 -2.687
H 2.035 -1.182 2.932
H -0.521 1.826 -1.637
H 1.408 0.985 -1.953
H -0.136 -0.334 -3.883
C -0.036 0.180 0.439
H 1.211 0.969 2.041
C -0.557 -0.841 -1.824
C 1.127 -1.205 2.349
O -1.682 1.861 1.322
H -0.028 -0.071 3.888
H -1.053 -0.987 2.690
O -1.103 2.132 -0.925
H -0.843 -1.868 -2.060
H -1.465 -0.240 -1.834
H 0.980 -2.111 1.782